## Reaction enthalpies from bond strengths, computed (isolated molecules, 298.15 K, bond dissociation enthalpies in kcal/mol, ±0.5 kcal/mol)

CCCC(Cl)C1CC1 + hydrogen, [H][H] → CCCCCl + cyclopropane, C1CC1; broken C-C in CCCC(Cl)C1CC1 97.7, H-H in hydrogen, [H][H] 104.1; formed C-H in CCCCCl 97.5, C-H in cyclopropane, C1CC1 108.7; ΔH 201.8 - 206.2 = -4.4 kcal/mol

CCCC(C)C(C)C + hydrogen, [H][H] → CCC(C)C(C)C + methane, C; broken C-C in CCCC(C)C(C)C 89.1, H-H in hydrogen, [H][H] 104.1; formed C-H in CCC(C)C(C)C 101.1, C-H in methane, C 104.7; ΔH 193.2 - 205.8 = -12.6 kcal/mol

O=C(O)C1CCOC1=O + hydrogen fluoride, F → O=C1OCCC1F + formic acid, O=CO; broken C-C in O=C(O)C1CCOC1=O 86.2, F-H in hydrogen fluoride, F 136.3; formed C-F in O=C1OCCC1F 103.6, C-H in formic acid, O=CO 98.4; ΔH 222.5 - 202.0 = 20.5 kcal/mol

COC(=O)c1cccnc1C(=O)OC + hydrogen chloride, Cl → chloromethane, CCl + COC(=O)c1ncccc1C(=O)O; broken C-O in COC(=O)c1cccnc1C(=O)OC 89.0, Cl-H in hydrogen chloride, Cl 103.0; formed C-Cl in chloromethane, CCl 83.6, O-H in COC(=O)c1ncccc1C(=O)O 110.6; ΔH 192.0 - 194.2 = -2.2 kcal/mol